## Enthalpies of homolysis, calculated (gas phase, 298.15 K, some bonds left out, from a machine-learned potential, ±2 kJ/mol)

### CCC1CCC2(NN)CCNC12

{"bond": "C-H", "radicals_formed": "[CH2]CC1CCC2(NN)CCNC12 + hydrogen atom ([H])", "enthalpy_of_homolysis_kj_per_mol": 423.7}
{"bond": "C-H", "radicals_formed": "CCC1C[CH]C2(NN)CCNC12 + hydrogen atom ([H])", "enthalpy_of_homolysis_kj_per_mol": 417.2}
{"bond": "C-H", "radicals_formed": "CCC1[CH]CC2(NN)CCNC12 + hydrogen atom ([H])", "enthalpy_of_homolysis_kj_per_mol": 414.8}
{"bond": "C-H", "radicals_formed": "CCC1CCC2(NN)[CH]CNC12 + hydrogen atom ([H])", "enthalpy_of_homolysis_kj_per_mol": 412.4}
{"bond": "C-H", "radicals_formed": "C[CH]C1CCC2(NN)CCNC12 + hydrogen atom ([H])", "enthalpy_of_homolysis_kj_per_mol": 411.6}
{"bond": "C-H", "radicals_formed": "CC[C]1CCC2(NN)CCNC12 + hydrogen atom ([H])", "enthalpy_of_homolysis_kj_per_mol": 404.1}
{"bond": "N-H", "radicals_formed": "CCC1CCC2(NN)CC[N]C12 + hydrogen atom ([H])", "enthalpy_of_homolysis_kj_per_mol": 390.7}
{"bond": "C-H", "radicals_formed": "CCC1CCC2(NN)CCN[C]12 + hydrogen atom ([H])", "enthalpy_of_homolysis_kj_per_mol": 390.1}
{"bond": "C-H", "radicals_formed": "CCC1CCC2(NN)C[CH]NC12 + hydrogen atom ([H])", "enthalpy_of_homolysis_kj_per_mol": 381.2}
{"bond": "C-C", "radicals_formed": "methyl radical ([CH3]) + [CH2]C1CCC2(NN)CCNC12", "enthalpy_of_homolysis_kj_per_mol": 372.7}
{"bond": "C-C", "radicals_formed": "ethyl radical ([CH2]C) + NNC12CC[CH]C1NCC2", "enthalpy_of_homolysis_kj_per_mol": 369.2}
{"bond": "N-H", "radicals_formed": "CCC1CCC2(N[NH])CCNC12 + hydrogen atom ([H])", "enthalpy_of_homolysis_kj_per_mol": 333.8}
{"bond": "N-H", "radicals_formed": "CCC1CCC2([N]N)CCNC12 + hydrogen atom ([H])", "enthalpy_of_homolysis_kj_per_mol": 328.7}
{"bond": "C-N", "radicals_formed": "CCC1CC[C]2CCNC21 + [NH]N", "enthalpy_of_homolysis_kj_per_mol": 285.3}
{"bond": "N-N", "radicals_formed": "CCC1CCC2([NH])CCNC12 + amino radical ([NH2])", "enthalpy_of_homolysis_kj_per_mol": 266.9}

### CCC1CCC2CCOCC2CN1

{"bond": "C-H", "radicals_formed": "CCC1CCC2[CH]COCC2CN1 + hydrogen atom ([H])", "enthalpy_of_homolysis_kj_per_mol": 424.2}
{"bond": "C-H", "radicals_formed": "[CH2]CC1CCC2CCOCC2CN1 + hydrogen atom ([H])", "enthalpy_of_homolysis_kj_per_mol": 423.1}
{"bond": "C-H", "radicals_formed": "C[CH]C1CCC2CCOCC2CN1 + hydrogen atom ([H])", "enthalpy_of_homolysis_kj_per_mol": 414.0}
{"bond": "C-H", "radicals_formed": "CCC1CCC2CCOC[C]2CN1 + hydrogen atom ([H])", "enthalpy_of_homolysis_kj_per_mol": 404.9}
{"bond": "C-H", "radicals_formed": "CCC1C[CH]C2CCOCC2CN1 + hydrogen atom ([H])", "enthalpy_of_homolysis_kj_per_mol": 404.6}
{"bond": "C-H", "radicals_formed": "CCC1[CH]CC2CCOCC2CN1 + hydrogen atom ([H])", "enthalpy_of_homolysis_kj_per_mol": 404.6}
{"bond": "C-H", "radicals_formed": "CCC1CCC2C[CH]OCC2CN1 + hydrogen atom ([H])", "enthalpy_of_homolysis_kj_per_mol": 403.0}
{"bond": "C-H", "radicals_formed": "CCC1CCC2CCO[CH]C2CN1 + hydrogen atom ([H])", "enthalpy_of_homolysis_kj_per_mol": 402.2}
{"bond": "C-H", "radicals_formed": "CCC1CC[C]2CCOCC2CN1 + hydrogen atom ([H])", "enthalpy_of_homolysis_kj_per_mol": 400.0}
{"bond": "N-H", "radicals_formed": "CCC1CCC2CCOCC2C[N]1 + hydrogen atom ([H])", "enthalpy_of_homolysis_kj_per_mol": 391.2}
{"bond": "C-H", "radicals_formed": "CCC1CCC2CCOCC2[CH]N1 + hydrogen atom ([H])", "enthalpy_of_homolysis_kj_per_mol": 383.3}
{"bond": "C-H", "radicals_formed": "CC[C]1CCC2CCOCC2CN1 + hydrogen atom ([H])", "enthalpy_of_homolysis_kj_per_mol": 376.5}
{"bond": "C-C", "radicals_formed": "methyl radical ([CH3]) + [CH2]C1CCC2CCOCC2CN1", "enthalpy_of_homolysis_kj_per_mol": 375.9}
{"bond": "C-C", "radicals_formed": "ethyl radical ([CH2]C) + [CH]1CCC2CCOCC2CN1", "enthalpy_of_homolysis_kj_per_mol": 331.8}

### CCC1CCCC(F)(C(C)(C)[Si](C)(C)C(NO)OC)N1

{"bond": "C-F", "radicals_formed": "CCC1CCC[C](C(C)(C)[Si](C)(C)C(NO)OC)N1 + fluorine atom ([F])", "enthalpy_of_homolysis_kj_per_mol": 487.9}
{"bond": "C-H", "radicals_formed": "[CH2][Si](C)(C(NO)OC)C(C)(C)C1(F)CCCC(CC)N1 + hydrogen atom ([H])", "enthalpy_of_homolysis_kj_per_mol": 436.7}
{"bond": "C-H", "radicals_formed": "[CH2]CC1CCCC(F)(C(C)(C)[Si](C)(C)C(NO)OC)N1 + hydrogen atom ([H])", "enthalpy_of_homolysis_kj_per_mol": 436.0}
{"bond": "C-H", "radicals_formed": "CCC1[CH]CCC(F)(C(C)(C)[Si](C)(C)C(NO)OC)N1 + hydrogen atom ([H])", "enthalpy_of_homolysis_kj_per_mol": 431.7}
{"bond": "C-H", "radicals_formed": "[CH2]C(C)(C1(F)CCCC(CC)N1)[Si](C)(C)C(NO)OC + hydrogen atom ([H])", "enthalpy_of_homolysis_kj_per_mol": 431.1}
{"bond": "C-H", "radicals_formed": "C[CH]C1CCCC(F)(C(C)(C)[Si](C)(C)C(NO)OC)N1 + hydrogen atom ([H])", "enthalpy_of_homolysis_kj_per_mol": 427.2}
{"bond": "C-H", "radicals_formed": "CCC1C[CH]CC(F)(C(C)(C)[Si](C)(C)C(NO)OC)N1 + hydrogen atom ([H])", "enthalpy_of_homolysis_kj_per_mol": 426.6}
{"bond": "C-H", "radicals_formed": "[CH2]OC(NO)[Si](C)(C)C(C)(C)C1(F)CCCC(CC)N1 + hydrogen atom ([H])", "enthalpy_of_homolysis_kj_per_mol": 417.6}
{"bond": "N-H", "radicals_formed": "CCC1CCCC(F)(C(C)(C)[Si](C)(C)C(NO)OC)[N]1 + hydrogen atom ([H])", "enthalpy_of_homolysis_kj_per_mol": 415.0}
{"bond": "C-C", "radicals_formed": "methyl radical ([CH3]) + [CH2]C1CCCC(F)(C(C)(C)[Si](C)(C)C(NO)OC)N1", "enthalpy_of_homolysis_kj_per_mol": 390.7}
{"bond": "C-H", "radicals_formed": "CCC1CCCC(F)(C(C)(C)[Si](C)(C)[C](NO)OC)N1 + hydrogen atom ([H])", "enthalpy_of_homolysis_kj_per_mol": 387.8}
{"bond": "C-Si", "radicals_formed": "CCC1CCCC(F)(C(C)(C)[Si](C)C(NO)OC)N1 + methyl radical ([CH3])", "enthalpy_of_homolysis_kj_per_mol": 387.0}
{"bond": "C-C", "radicals_formed": "ethyl radical ([CH2]C) + COC(NO)[Si](C)(C)C(C)(C)C1(F)CCC[CH]N1", "enthalpy_of_homolysis_kj_per_mol": 359.1}
{"bond": "N-H", "radicals_formed": "CCC1CCCC(F)(C(C)(C)[Si](C)(C)C([N]O)OC)N1 + hydrogen atom ([H])", "enthalpy_of_homolysis_kj_per_mol": 357.2}
{"bond": "C-Si", "radicals_formed": "CCC1CCCC(F)([C](C)C)N1 + COC(NO)[Si](C)C", "enthalpy_of_homolysis_kj_per_mol": 352.5}
{"bond": "C-Si", "radicals_formed": "CCC1CCCC(F)(C(C)(C)[Si](C)C)N1 + CO[CH]NO", "enthalpy_of_homolysis_kj_per_mol": 342.5}
{"bond": "C-C", "radicals_formed": "CCC1CCC[C](F)N1 + COC(NO)[Si](C)(C)[C](C)C", "enthalpy_of_homolysis_kj_per_mol": 341.5}
{"bond": "C-C", "radicals_formed": "CCC1CCCC(F)([C](C)[Si](C)(C)C(NO)OC)N1 + methyl radical ([CH3])", "enthalpy_of_homolysis_kj_per_mol": 341.2}
{"bond": "C-O", "radicals_formed": "CCC1CCCC(F)(C(C)(C)[Si](C)(C)[CH]NO)N1 + methoxy radical (C[O])", "enthalpy_of_homolysis_kj_per_mol": 335.3}
{"bond": "C-O", "radicals_formed": "CCC1CCCC(F)(C(C)(C)[Si](C)(C)C([O])NO)N1 + methyl radical ([CH3])", "enthalpy_of_homolysis_kj_per_mol": 308.0}
{"bond": "O-H", "radicals_formed": "CCC1CCCC(F)(C(C)(C)[Si](C)(C)C(N[O])OC)N1 + hydrogen atom ([H])", "enthalpy_of_homolysis_kj_per_mol": 303.3}
{"bond": "C-N", "radicals_formed": "CCC1CCCC(F)(C(C)(C)[Si](C)(C)[CH]OC)N1 + [NH]O", "enthalpy_of_homolysis_kj_per_mol": 274.6}
{"bond": "N-O", "radicals_formed": "CCC1CCCC(F)(C(C)(C)[Si](C)(C)C([NH])OC)N1 + hydroxyl radical ([OH])", "enthalpy_of_homolysis_kj_per_mol": 251.9}

### CCC1CCCCCC1

{"bond": "C-H", "radicals_formed": "[CH2]CC1CCCCCC1 + hydrogen atom ([H])", "enthalpy_of_homolysis_kj_per_mol": 421.7}
{"bond": "C-H", "radicals_formed": "C[CH]C1CCCCCC1 + hydrogen atom ([H])", "enthalpy_of_homolysis_kj_per_mol": 412.2}
{"bond": "C-H", "radicals_formed": "CCC1CC[CH]CCC1 + hydrogen atom ([H])", "enthalpy_of_homolysis_kj_per_mol": 401.7}
{"bond": "C-H", "radicals_formed": "CCC1C[CH]CCCC1 + hydrogen atom ([H])", "enthalpy_of_homolysis_kj_per_mol": 401.5}
{"bond": "C-H", "radicals_formed": "CCC1[CH]CCCCC1 + hydrogen atom ([H])", "enthalpy_of_homolysis_kj_per_mol": 400.6}
{"bond": "C-H", "radicals_formed": "CC[C]1CCCCCC1 + hydrogen atom ([H])", "enthalpy_of_homolysis_kj_per_mol": 393.4}
{"bond": "C-C", "radicals_formed": "methyl radical ([CH3]) + [CH2]C1CCCCCC1", "enthalpy_of_homolysis_kj_per_mol": 372.0}
{"bond": "C-C", "radicals_formed": "ethyl radical ([CH2]C) + [CH]1CCCCCC1", "enthalpy_of_homolysis_kj_per_mol": 352.4}